Calculated enthalpies of isomers (isolated molecules, 298.15 K)

C7H10N2O4 (±1 kJ/mol):

| isomer | enthalpy above the lowest of these (kJ/mol) |
| --- | --- |
| NC[C@H]1C(=O)NC(=O)[C@@H]1CC(=O)O | 0.0 |
| NC[C@H]1C(=O)NC(=O)[C@H]1CC(=O)O | 6.9 |

C13H17OP (±1 kJ/mol):

| isomer | enthalpy above the lowest of these (kJ/mol) |
| --- | --- |
| C=C(/C=C/c1ccc(OC)cc1)P(C)C | 0.0 |
| C=C(/C=C\c1ccc(OC)cc1)P(C)C | 18.3 |

C18H20F2N2O (±4 kJ/mol):

| isomer | enthalpy above the lowest of these (kJ/mol) |
| --- | --- |
| O=C(Nc1cccc2c(F)ccnc12)[C@H]1CCCC[C@H](F)CC1 | 0.0 |
| FC(F)c1ccc2ccc(N[C@H]3COC[C@H]4CCN[C@H]43)cc2c1 | 82.8 |

C9H10O4 (±1 kJ/mol):

| isomer | enthalpy above the lowest of these (kJ/mol) |
| --- | --- |
| C#CCC(=O)/C=C/[C@H](O)OC(C)=O | 0.0 |
| C#CCC(=O)/C=C\[C@H](O)OC(C)=O | 7.5 |

C9H9ClO3 (±2 kJ/mol):

| isomer | enthalpy above the lowest of these (kJ/mol) |
| --- | --- |
| O=C(Cc1ccc(Cl)cc1)OCO | 0.0 |
| COC(=O)c1ccc(Cl)c(CO)c1 | 21.4 |
| CC(=O)Oc1cccc(OCCl)c1 | 46.0 |
| COCOC(=O)c1cccc(Cl)c1 | 48.5 |
| O=C[C@H](O)[C@H](O)c1ccc(Cl)cc1 | 68.3 |
| O=C(CCCl)C(=O)Cc1ccco1 | 127.3 |
| O=C(/C=C/[C@H](O)c1ccco1)CCl | 183.6 |
| CC(=O)OOCc1ccc(Cl)cc1 | 257.4 |

C5H10FN (±0.7 kJ/mol):

| isomer | enthalpy above the lowest of these (kJ/mol) |
| --- | --- |
| CC/C=N/CCF | 0.0 |
| CC/C=N\CCF | 15.2 |

C12H16N4S2 (±3 kJ/mol):

| isomer | enthalpy above the lowest of these (kJ/mol) |
| --- | --- |
| C(=N/c1ncncn1)/[C@H]1CCC[C@H]2CSCS[C@@H]21 | 0.0 |
| c1ncc2c(n1)CS[C@H](/N=N/[C@@H]1CCS1)CCC2 | 182.8 |

C19H30N4 (±4 kJ/mol):

| isomer | enthalpy above the lowest of these (kJ/mol) |
| --- | --- |
| CN(c1ccncc1)[C@H]1CCN[C@H]2NCC[C@@H]3CCCCC[C@@]321 | 0.0 |
| c1nnc2c(n1)[C@H]1CCCCCC[C@@H]1C[C@H](C[C@H]1CCNC1)C2 | 41.0 |
| CN(C/C=C/[C@H]1CN[C@@H]2[C@H]1C[C@H]2C(C)(C)C)c1cnccc1N | 64.1 |